Bond dissociation enthalpies (computed, isolated molecules, 298.15 K, ±2 kJ/mol)

**CC(CC(=O)O)N(C)C**

bond	radicals formed	bond dissociation enthalpy (kJ/mol)
C-N	C[N]C(C)CC(=O)O + [CH3] (methyl radical)	328
C-C	C[CH]N(C)C + [CH2]C(=O)O	332
C-N	C[CH]CC(=O)O + C[N]C	333
C-C	[CH3] (methyl radical) + CN(C)[CH]CC(=O)O	346
C-H	[CH2]N(C)C(C)CC(=O)O + [H] (hydrogen atom)	391
C-H	C[C](CC(=O)O)N(C)C + [H] (hydrogen atom)	393
C-C	[CH2]C(C)N(C)C + O=[C]O	398
C-H	CC([CH]C(=O)O)N(C)C + [H] (hydrogen atom)	400
C-H	[CH2]C(CC(=O)O)N(C)C + [H] (hydrogen atom)	428
O-H	CC(CC([O])=O)N(C)C + [H] (hydrogen atom)	441
C-O	CC(C[C]=O)N(C)C + [OH] (hydroxyl radical)	467

**CC(CC(=O)O)OP(=O)(O)O**

bond	radicals formed	bond dissociation enthalpy (kJ/mol)
C-C	C[CH]OP(=O)(O)O + [CH2]C(=O)O	376
C-C	[CH3] (methyl radical) + O=C(O)C[CH]OP(=O)(O)O	381
C-H	CC([CH]C(=O)O)OP(=O)(O)O + [H] (hydrogen atom)	407
C-H	C[C](CC(=O)O)OP(=O)(O)O + [H] (hydrogen atom)	409
C-C	[CH2]C(C)OP(=O)(O)O + O=[C]O	409
C-O	C[CH]CC(=O)O + [O]P(=O)(O)O	412
C-H	[CH2]C(CC(=O)O)OP(=O)(O)O + [H] (hydrogen atom)	434
C-O	CC(C[C]=O)OP(=O)(O)O + [OH] (hydroxyl radical)	469
O-H	CC(CC([O])=O)OP(=O)(O)O + [H] (hydrogen atom)	472
O-H	CC(CC(=O)O)OP([O])(=O)O + [H] (hydrogen atom)	484
O-P	CC([O])CC(=O)O + O=[P](O)O	495
O-P	CC(CC(=O)O)O[P](=O)O + [OH] (hydroxyl radical)	522

**CC(CC(=O)O)OS(C)(=O)=O**

bond	radicals formed	bond dissociation enthalpy (kJ/mol)
C-S	CC(CC(=O)O)O[S](=O)=O + [CH3] (methyl radical)	332
O-S	CC([O])CC(=O)O + C[S](=O)=O	353
C-C	C[CH]OS(C)(=O)=O + [CH2]C(=O)O	365
C-O	C[CH]CC(=O)O + CS([O])(=O)=O	380
C-C	[CH3] (methyl radical) + CS(=O)(=O)O[CH]CC(=O)O	384
C-C	[CH2]C(C)OS(C)(=O)=O + O=[C]O	399
C-H	CC([CH]C(=O)O)OS(C)(=O)=O + [H] (hydrogen atom)	407
C-H	C[C](CC(=O)O)OS(C)(=O)=O + [H] (hydrogen atom)	419
C-H	[CH2]C(CC(=O)O)OS(C)(=O)=O + [H] (hydrogen atom)	433
C-H	[CH2]S(=O)(=O)OC(C)CC(=O)O + [H] (hydrogen atom)	438
C-O	CC(C[C]=O)OS(C)(=O)=O + [OH] (hydroxyl radical)	463
O-H	CC(CC([O])=O)OS(C)(=O)=O + [H] (hydrogen atom)	465

**CC(CC(=O)O)S(C)(=O)=O**

bond	radicals formed	bond dissociation enthalpy (kJ/mol)
C-S	C[CH]CC(=O)O + C[S](=O)=O	298
C-S	CC(CC(=O)O)[S](=O)=O + [CH3] (methyl radical)	299
C-C	C[CH]S(C)(=O)=O + [CH2]C(=O)O	361
C-C	[CH3] (methyl radical) + CS(=O)(=O)[CH]CC(=O)O	380
C-C	[CH2]C(C)S(C)(=O)=O + O=[C]O	385
C-H	CC([CH]C(=O)O)S(C)(=O)=O + [H] (hydrogen atom)	391
C-H	C[C](CC(=O)O)S(C)(=O)=O + [H] (hydrogen atom)	404
C-H	[CH2]C(CC(=O)O)S(C)(=O)=O + [H] (hydrogen atom)	424
C-H	[CH2]S(=O)(=O)C(C)CC(=O)O + [H] (hydrogen atom)	437
C-O	CC(C[C]=O)S(C)(=O)=O + [OH] (hydroxyl radical)	460
O-H	CC(CC([O])=O)S(C)(=O)=O + [H] (hydrogen atom)	463

**CC(CC(C)(C)C)C(F)(F)F**

bond	radicals formed	bond dissociation enthalpy (kJ/mol)
C-C	[CH2]C(C)C(F)(F)F + C[C](C)C (tert-butyl radical)	358
C-C	C[C](C)CC(C)C(F)(F)F + [CH3] (methyl radical)	358
C-C	C[CH]C(F)(F)F + [CH2]C(C)(C)C	371
C-C	[CH3] (methyl radical) + CC(C)(C)C[CH]C(F)(F)F	372
C-H	C[C](CC(C)(C)C)C(F)(F)F + [H] (hydrogen atom)	406
C-H	CC([CH]C(C)(C)C)C(F)(F)F + [H] (hydrogen atom)	412
C-C	C[CH]CC(C)(C)C + F[C](F)F	412
C-H	[CH2]C(C)(C)CC(C)C(F)(F)F + [H] (hydrogen atom)	428
C-H	[CH2]C(CC(C)(C)C)C(F)(F)F + [H] (hydrogen atom)	428
C-F	CC(CC(C)(C)C)[C](F)F + [F] (fluorine atom)	534

**CC(CC(C)(C)C)C(N)=O**

bond	radicals formed	bond dissociation enthalpy (kJ/mol)
C-C	[CH3] (methyl radical) + CC(C)(C)C[CH]C(N)=O	342
C-C	C[CH]C(N)=O + [CH2]C(C)(C)C	343
C-C	C[CH]CC(C)(C)C + N[C]=O	356
C-C	C[C](C)CC(C)C(N)=O + [CH3] (methyl radical)	360
C-C	[CH2]C(C)C(N)=O + C[C](C)C (tert-butyl radical)	361
C-H	C[C](CC(C)(C)C)C(N)=O + [H] (hydrogen atom)	378
C-N	CC([C]=O)CC(C)(C)C + [NH2] (amino radical)	413
C-H	CC([CH]C(C)(C)C)C(N)=O + [H] (hydrogen atom)	413
C-H	[CH2]C(C)(C)CC(C)C(N)=O + [H] (hydrogen atom)	425
C-H	[CH2]C(CC(C)(C)C)C(N)=O + [H] (hydrogen atom)	427
N-H	CC(CC(C)(C)C)C([NH])=O + [H] (hydrogen atom)	467

**CC(CC(C)(C)C)C1CC1**

bond	radicals formed	bond dissociation enthalpy (kJ/mol)
C-C	[CH3] (methyl radical) + CC(C)(C)C[CH]C1CC1	350
C-C	[CH2]C(C)C1CC1 + C[C](C)C (tert-butyl radical)	352
C-C	C[CH]C1CC1 + [CH2]C(C)(C)C	352
C-C	C[C](C)CC(C)C1CC1 + [CH3] (methyl radical)	354
C-H	C[C](CC(C)(C)C)C1CC1 + [H] (hydrogen atom)	390
C-C	C[CH]CC(C)(C)C + [CH]1CC1	397
C-H	CC([CH]C(C)(C)C)C1CC1 + [H] (hydrogen atom)	410
C-H	[CH2]C(CC(C)(C)C)C1CC1 + [H] (hydrogen atom)	424
C-H	[CH2]C(C)(C)CC(C)C1CC1 + [H] (hydrogen atom)	426
C-H	CC(CC(C)(C)C)[C]1CC1 + [H] (hydrogen atom)	442
C-H	CC(CC(C)(C)C)C1[CH]C1 + [H] (hydrogen atom)	455

**CC(CC(C)(C)C)N(C)C**

bond	radicals formed	bond dissociation enthalpy (kJ/mol)
C-N	C[CH]CC(C)(C)C + C[N]C	317
C-N	C[N]C(C)CC(C)(C)C + [CH3] (methyl radical)	320
C-C	C[CH]N(C)C + [CH2]C(C)(C)C	331
C-C	[CH3] (methyl radical) + CN(C)[CH]CC(C)(C)C	332
C-C	[CH2]C(C)N(C)C + C[C](C)C (tert-butyl radical)	355
C-C	C[C](C)CC(C)N(C)C + [CH3] (methyl radical)	357
C-H	C[C](CC(C)(C)C)N(C)C + [H] (hydrogen atom)	382
C-H	[CH2]N(C)C(C)CC(C)(C)C + [H] (hydrogen atom)	383
C-H	CC([CH]C(C)(C)C)N(C)C + [H] (hydrogen atom)	410
C-H	[CH2]C(CC(C)(C)C)N(C)C + [H] (hydrogen atom)	426
C-H	[CH2]C(C)(C)CC(C)N(C)C + [H] (hydrogen atom)	426